Computed forces (±0.009 eV/Å), one bond to hydrogen stretched or pressed. Atoms in the order of the SMILES, hydrogens last

molecule	bond	relaxed length (Å)	length (Å)	force on H, away from its neighbour (eV/Å)	energy above the relaxed shape (eV)
COC(=O)c1ccc(CCO)o1	C10–H21	1.09	1.00	3.70	0.15